Calculated conformers (gas phase, atoms numbered as in the SMILES, hydrogens last, machine-learned potential, ±0.004 eV)

CCC(=O)CCC(=O)O

conformer	shape	ΔE (eV)
1	C1-C2-C3-O4 -6°; C2-C3-C5-C6 152°; C3-C5-C6-C7 -66°; C5-C6-C7-O8 -5°; C6-C7-O9-H19 -180°	0.000
2	C1-C2-C3-O4 -5°; C2-C3-C5-C6 160°; C3-C5-C6-C7 -66°; C5-C6-C7-O8 -9°; C6-C7-O9-H19 180°	0.001
3	C1-C2-C3-O4 -92°; C2-C3-C5-C6 -161°; C3-C5-C6-C7 67°; C5-C6-C7-O8 11°; C6-C7-O9-H19 -180°	0.037
4	C1-C2-C3-O4 1°; C2-C3-C5-C6 -180°; C3-C5-C6-C7 -180°; C5-C6-C7-O8 0°; C6-C7-O9-H19 180°	0.049
5	C1-C2-C3-O4 -126°; C2-C3-C5-C6 158°; C3-C5-C6-C7 -67°; C5-C6-C7-O8 -8°; C6-C7-O9-H19 180°	0.057

19
CCC(=O)CCC(=O)O conformer 1, 0.000 eV
C 0.0084 2.9325 0.5676
C 0.7817 1.6716 0.2347
C -0.0660 0.5960 -0.3934
O -1.2672 0.6979 -0.5116
C 0.6659 -0.6367 -0.8913
C -0.2245 -1.8612 -0.8701
C -0.5866 -2.2333 0.5399
O -0.1573 -1.7027 1.5320
O -1.4558 -3.2596 0.5816
H -0.8099 2.7092 1.2476
H -0.4232 3.3714 -0.3296
H 0.6589 3.6690 1.0351
H 1.2208 1.2247 1.1313
H 1.6220 1.8739 -0.4353
H 1.5632 -0.7931 -0.2942
H 0.9896 -0.4265 -1.9137
H -1.1491 -1.6822 -1.4163
H 0.2624 -2.7217 -1.3295
H -1.6333 -3.4291 1.5152

19
CCC(=O)CCC(=O)O conformer 2, 0.001 eV
C -2.6864 -1.2151 -0.5720
C -1.1798 -1.2973 -0.7230
C -0.4285 -0.4384 0.2626
O -0.9871 0.3127 1.0308
C 1.0824 -0.5775 0.2580
C 1.7613 0.6185 0.8909
C 1.5360 1.8596 0.0731
O 1.0430 1.8904 -1.0248
O 1.9752 2.9640 0.7049
H -3.1785 -1.8520 -1.3044
H -3.0304 -0.1931 -0.7126
H -2.9944 -1.5293 0.4231
H -0.8187 -2.3241 -0.6153
H -0.8616 -0.9775 -1.7192
H 1.4254 -0.7282 -0.7652
H 1.3245 -1.4870 0.8136
H 1.3825 0.8021 1.8943
H 2.8381 0.4673 0.9730
H 1.7970 3.7047 0.1121

19
CCC(=O)CCC(=O)O conformer 3, 0.037 eV
C -0.1210 0.5685 2.3979
C 0.8785 -0.4550 1.8532
C 0.4787 -0.8553 0.4564
O -0.2429 -1.8052 0.2430
C 1.0015 0.0048 -0.6778
C 0.1955 -0.1779 -1.9456
C -1.2039 0.3434 -1.7721
O -1.5910 1.0045 -0.8432
O -1.9978 0.0051 -2.8048
H -1.1200 0.1393 2.4291
H -0.1618 1.4558 1.7683
H 0.1588 0.8720 3.4044
H 0.8828 -1.3485 2.4743
H 1.8822 -0.0266 1.8414
H 2.0439 -0.2800 -0.8421
H 1.0055 1.0479 -0.3613
H 0.6449 0.3557 -2.7837
H 0.1324 -1.2276 -2.2249
H -2.8665 0.3793 -2.6126

19
CCC(=O)CCC(=O)O conformer 4, 0.049 eV
C -1.6416 2.2229 -1.8611
C -0.7186 1.0324 -1.6836
C -0.5050 0.6500 -0.2368
O -1.0392 1.2458 0.6733
C 0.4158 -0.5238 0.0104
C 0.5718 -0.8436 1.4812
C 1.4903 -2.0086 1.7075
O 2.0519 -2.6424 0.8517
O 1.6274 -2.2851 3.0201
H -1.7690 2.4527 -2.9170
H -1.2390 3.1010 -1.3613
H -2.6191 2.0221 -1.4286
H 0.2645 1.2221 -2.1227
H -1.1017 0.1501 -2.2035
H 1.3845 -0.3089 -0.4454
H 0.0315 -1.3880 -0.5354
H 0.9586 0.0120 2.0344
H -0.3900 -1.0712 1.9406
H 2.2268 -3.0395 3.0761

C=C[C@H]1CCC[C@]2(N)NCC[C@]2(/C=N/C2CCC2)C1

conformer	shape	ΔE (eV)
1	C1-C2-C3-C4 4°; C6-C7-N8-H30 63°; C11-C12-C13-N14 124°; C13-N14-C15-C16 -127°; hydrogen bond N8-H···N14 2.21 Å	0.000
2	C1-C2-C3-C4 112°; C6-C7-N8-H30 -169°; C11-C12-C13-N14 29°; C13-N14-C15-C16 126°	0.023
3	C1-C2-C3-C4 123°; C6-C7-N8-H30 -175°; C11-C12-C13-N14 126°; C13-N14-C15-C16 -128°; hydrogen bond N8-H···N14 2.29 Å	0.036
4	C1-C2-C3-C4 112°; C6-C7-N8-H30 -38°; C11-C12-C13-N14 -131°; C13-N14-C15-C16 -131°	0.079
5	C1-C2-C3-C4 0°; C6-C7-N8-H30 -156°; C11-C12-C13-N14 -4°; C13-N14-C15-C16 133°	0.085

C=C[C@H]1CCC[C@@]2(N)NCC[C@]2(/C=N/C2CCC2)C1

conformer	shape	ΔE (eV)
1	C1-C2-C3-C4 119°; C6-C7-N8-H30 175°; C11-C12-C13-N14 -113°; C13-N14-C15-C16 127°	0.000
2	C1-C2-C3-C4 -10°; C6-C7-N8-H30 69°; C11-C12-C13-N14 75°; C13-N14-C15-C16 131°	0.016
3	C1-C2-C3-C4 117°; C6-C7-N8-H30 55°; C11-C12-C13-N14 -113°; C13-N14-C15-C16 133°	0.018
4	C1-C2-C3-C4 -10°; C6-C7-N8-H30 173°; C11-C12-C13-N14 -113°; C13-N14-C15-C16 126°	0.055
5	C1-C2-C3-C4 -131°; C6-C7-N8-H30 176°; C11-C12-C13-N14 81°; C13-N14-C15-C16 134°; hydrogen bond N9-H···N14 2.22 Å	0.064